## Conformers, calculated (isolated molecules, atoms numbered as in the SMILES, hydrogens last, ±0.1 kcal/mol)

### FC(F)(F)Oc1ccnc(Cc2ccccc2)n1

conformer	shape	ΔE (kcal/mol)
1	F1-C2-O5-C6 -63°; C2-O5-C6-C7 -178°; N9-C10-C11-C12 97°; C10-C11-C12-C13 -99°	0.00
2	F1-C2-O5-C6 -179°; C2-O5-C6-C7 178°; N9-C10-C11-C12 97°; C10-C11-C12-C13 84°	0.01
3	F1-C2-O5-C6 61°; C2-O5-C6-C7 -178°; N9-C10-C11-C12 93°; C10-C11-C12-C13 83°	0.02
4	F1-C2-O5-C6 63°; C2-O5-C6-C7 179°; N9-C10-C11-C12 -97°; C10-C11-C12-C13 79°	0.12

### COC(=O)/C=C(/C(F)F)C1CC1

conformer	shape	ΔE (kcal/mol)
1	C1-O2-C3-O4 0°; O2-C3-C5-C6 -179°; C5-C6-C7-F8 -121°; C5-C6-C10-C11 119°	0.00
2	C1-O2-C3-O4 0°; O2-C3-C5-C6 177°; C5-C6-C7-F8 121°; C5-C6-C10-C11 -35°	1.73
3	C1-O2-C3-O4 0°; O2-C3-C5-C6 159°; C5-C6-C7-F8 -120°; C5-C6-C10-C11 -50°	1.82
4	C1-O2-C3-O4 0°; O2-C3-C5-C6 -168°; C5-C6-C7-F8 -1°; C5-C6-C10-C11 60°	1.89
5	C1-O2-C3-O4 -3°; O2-C3-C5-C6 -48°; C5-C6-C7-F8 -126°; C5-C6-C10-C11 -42°	2.56

### C1CC[C@@H]2C[C@@H]3[C@@H](Cc4nnn[nH]4)CS[C@H]3CC[C@@H]2C1

conformer	shape	ΔE (kcal/mol)
1	C6-C7-C8-C9 49°; C7-C8-C9-N10 84°; C5 on C4 equatorial; C18 on C19 axial	0.00
2	C6-C7-C8-C9 -179°; C7-C8-C9-N10 68°; C5 on C4 equatorial; C18 on C19 axial	0.61
3	C6-C7-C8-C9 49°; C7-C8-C9-N10 -90°; C5 on C4 axial; C18 on C19 equatorial	0.92
4	C6-C7-C8-C9 -55°; C7-C8-C9-N10 93°; C5 on C4 equatorial; C18 on C19 axial	1.02
5	C6-C7-C8-C9 -76°; C7-C8-C9-N10 123°; C5 on C4 equatorial; C18 on C19 axial	1.29

### C1CC[C@@H]2C[C@@H]3[C@@H](Cc4nnn[nH]4)CS[C@H]3CC[C@H]2C1

conformer	shape	ΔE (kcal/mol)
1	C6-C7-C8-C9 50°; C7-C8-C9-N10 81°; C5 on C4 equatorial; C18 on C19 equatorial	0.00
2	C6-C7-C8-C9 47°; C7-C8-C9-N10 79°; C5 on C4 equatorial; C18 on C19 equatorial	0.00
3	C6-C7-C8-C9 -180°; C7-C8-C9-N10 -110°; C5 on C4 equatorial; C18 on C19 equatorial	0.21
4	C6-C7-C8-C9 -178°; C7-C8-C9-N10 45°; C5 on C4 equatorial; C18 on C19 equatorial	0.48

### C1CC[C@@H]2C[C@@H]3[C@H](Cc4nnn[nH]4)CS[C@@H]3CC[C@@H]2C1

conformer	shape	ΔE (kcal/mol)
1	C6-C7-C8-C9 -50°; C7-C8-C9-N10 124°; C5 on C4 axial; C18 on C19 equatorial	0.00
2	C6-C7-C8-C9 73°; C7-C8-C9-N10 -128°; C5 on C4 axial; C18 on C19 equatorial	1.25
3	C6-C7-C8-C9 53°; C7-C8-C9-N10 -96°; C5 on C4 equatorial; C18 on C19 axial	2.21
4	C6-C7-C8-C9 52°; C7-C8-C9-N10 60°; C5 on C4 equatorial; C18 on C19 axial	2.76
5	C6-C7-C8-C9 168°; C7-C8-C9-N10 82°; C5 on C4 equatorial; C18 on C19 axial	3.73

### CC(C)(C)c1cccc(OCc2ccccc2)c1

conformer	shape	ΔE (kcal/mol)
1	C1-C2-C5-C6 -1°; C8-C9-O10-C11 177°; C9-O10-C11-C12 71°; O10-C11-C12-C13 28°	0.00
2	C1-C2-C5-C6 -180°; C8-C9-O10-C11 -3°; C9-O10-C11-C12 74°; O10-C11-C12-C13 -158°	0.66
3	C1-C2-C5-C6 63°; C8-C9-O10-C11 -2°; C9-O10-C11-C12 73°; O10-C11-C12-C13 -152°	0.70
4	C1-C2-C5-C6 119°; C8-C9-O10-C11 -2°; C9-O10-C11-C12 73°; O10-C11-C12-C13 -155°	0.79
5	C1-C2-C5-C6 -180°; C8-C9-O10-C11 0°; C9-O10-C11-C12 180°; O10-C11-C12-C13 -87°	1.22